# Geometry and vibrations (calculated, isolated molecules, Å, at the energy minimum)

## O=S(=O)(Nc1ncc2ccccc2n1)[C@@]1(CCO)CC[C@H](F)C1, C15H18FN3O3S

41
O=S(=O)(Nc1ncc2ccccc2n1)[C@@]1(CCO)CC[C@H](F)C1
O 1.9494 0.9236 0.6870
S 0.8459 0.4814 1.4710
O 1.0681 0.0957 2.8364
N 0.1549 -0.8489 0.7712
C 0.4158 -1.3565 -0.5026
N 0.6295 -0.4516 -1.4900
C 0.8615 -0.9576 -2.6763
C 0.8620 -2.3447 -2.9401
C 1.1030 -2.9016 -4.2161
C 1.0666 -4.2620 -4.3783
C 0.7865 -5.1008 -3.2738
C 0.5475 -4.5806 -2.0272
C 0.5850 -3.1808 -1.8379
N 0.3729 -2.6615 -0.5986
C -0.4377 1.7353 1.4396
C -1.7688 1.2345 2.0194
C -1.8312 0.8014 3.4807
O -1.4497 -0.5455 3.6980
C 0.1418 2.9587 2.2057
C 0.5993 3.9285 1.1172
C -0.4333 3.7253 0.0325
F -1.6315 4.3253 0.4465
C -0.6355 2.2240 -0.0201
H -0.0921 -1.5563 1.4499
H 1.0454 -0.2534 -3.4809
H 1.3141 -2.2453 -5.0498
H 1.2515 -4.7010 -5.3477
H 0.7620 -6.1717 -3.4188
H 0.3357 -5.2100 -1.1755
H -2.4499 2.0797 1.8871
H -2.1516 0.4194 1.4025
H -2.8679 0.8722 3.8055
H -1.2444 1.4765 4.1099
H -0.4878 -0.5559 3.7199
H -0.6668 3.4024 2.7857
H 0.9343 2.6874 2.8999
H 0.6478 4.9631 1.4495
H 1.5745 3.6315 0.7302
H -0.1795 4.1673 -0.9287
H 0.0991 1.7814 -0.6907
H -1.6264 1.9710 -0.3922

Harmonic vibrations (cm^-1): 15, 31, 37, 49, 75, 84, 117, 143, 156, 180, 186, 212, 221, 256, 270, 275, 296, 331, 354, 391, 402, 407, 423, 444, 472, 477, 511, 519, 530, 536, 553, 582, 614, 618, 647, 675, 730, 771, 774, 788, 793, 805, 820, 848, 860, 862, 882, 883, 943, 952, 958, 968, 982, 990, 994, 1008, 1012, 1033, 1043, 1061, 1081, 1103, 1119, 1137, 1151, 1159, 1172, 1223, 1234, 1235, 1247, 1268, 1271, 1307, 1313, 1326, 1334, 1341, 1357, 1363, 1374, 1380, 1386, 1388, 1416, 1417, 1437, 1446, 1450, 1471, 1476, 1487, 1503, 1507, 1509, 1539, 1616, 1633, 1672, 3027, 3033, 3067, 3071, 3079, 3088, 3097, 3106, 3123, 3132, 3135, 3154, 3181, 3192, 3208, 3216, 3574, 3785
Zero-point energy: 205.8 kcal/mol
Entropy at 298.15 K (vibrations below 60 cm^-1 counted as 60): 607.9 J/(mol K)
Rotational constants (GHz): 0.486, 0.136, 0.119

## Cc1cnc(F)nn1, C4H4FN3

12
Cc1cnc(F)nn1
C 0.6910 -1.6831 0.6108
C 0.0675 -0.3797 0.2286
C 0.5410 0.3912 -0.8434
N -0.0213 1.5394 -1.1704
C -1.0461 1.8606 -0.3941
F -1.6421 2.9985 -0.6824
N -1.5509 1.2029 0.6238
N -0.9696 0.0424 0.9426
H 0.6363 -2.3934 -0.2130
H 1.7411 -1.5498 0.8671
H 0.1670 -2.0951 1.4675
H 1.3861 0.0659 -1.4372

Harmonic vibrations (cm^-1): 37, 120, 310, 341, 411, 485, 524, 548, 659, 781, 806, 885, 961, 998, 1072, 1082, 1107, 1271, 1343, 1364, 1420, 1467, 1488, 1496, 1573, 1618, 3052, 3120, 3161, 3177
Zero-point energy: 52.4 kcal/mol
Entropy at 298.15 K (vibrations below 60 cm^-1 counted as 60): 343.7 J/(mol K)
Rotational constants (GHz): 6.029, 1.588, 1.267

## CP(C)C/N=C/CC#N, C6H11N2P

20
CP(C)C/N=C/CC#N
C -1.1027 1.5513 1.8686
P -1.9241 0.1122 1.0803
C -1.7992 0.6081 -0.6813
C -0.5505 -1.1354 1.1607
N 0.7118 -0.6433 0.6545
C 1.1194 -1.1170 -0.4461
C 2.4082 -0.6274 -1.0514
C 2.1929 -0.1136 -2.4054
N 1.9921 0.2833 -3.4723
H -0.1356 1.7687 1.4186
H -0.9670 1.3562 2.9318
H -1.7541 2.4189 1.7676
H -2.0760 -0.2305 -1.3206
H -2.5113 1.4119 -0.8650
H -0.8020 0.9533 -0.9552
H -0.4282 -1.3902 2.2139
H -0.8976 -2.0313 0.6303
H 0.5731 -1.8890 -0.9983
H 2.8206 0.1573 -0.4212
H 3.1302 -1.4434 -1.1093

Harmonic vibrations (cm^-1): 23, 50, 96, 108, 178, 194, 209, 234, 248, 282, 320, 358, 390, 495, 575, 666, 722, 729, 786, 839, 861, 918, 935, 946, 969, 992, 1061, 1102, 1229, 1240, 1275, 1311, 1316, 1331, 1393, 1464, 1464, 1468, 1470, 1480, 1483, 1716, 2298, 2986, 3028, 3030, 3037, 3061, 3087, 3118, 3123, 3125, 3130, 3132
Zero-point energy: 101.6 kcal/mol
Entropy at 298.15 K (vibrations below 60 cm^-1 counted as 60): 441.3 J/(mol K)
Rotational constants (GHz): 2.420, 0.675, 0.609